Calculated deprotonation enthalpies of COC(=O)CC(=O)N(C)Cc1ccccc1 (gas phase, 298.15 K, machine-learned potential, ±0.6 kcal/mol)

{"ion_formed": "COC(=O)[CH-]C(=O)N(C)Cc1ccccc1", "atom": "C", "deprotonation_enthalpy_kcal_per_mol": 348.6}